Bond dissociation enthalpy by substituent (calculated, gas phase, 298.15 K, from a machine-learned potential, ±0.02 eV):

| substituent | molecule | product | bond dissociation enthalpy (eV) |
| --- | --- | --- | --- |
| ethyl | CCc1cccc(C(N)=O)c1 | CCc1c[c]cc(C(N)=O)c1 + [H] | 4.887 |
| cyclopropyl | NC(=O)c1cccc(C2CC2)c1 | NC(=O)c1c[c]cc(C2CC2)c1 + [H] | 4.888 |
| ethynyl | C#Cc1cccc(C(N)=O)c1 | C#Cc1c[c]cc(C(N)=O)c1 + [H] | 4.905 |
| acetyl | CC(=O)c1cccc(C(N)=O)c1 | CC(=O)c1c[c]cc(C(N)=O)c1 + [H] | 4.904 |
| bromo | NC(=O)c1cccc(Br)c1 | NC(=O)c1c[c]cc(Br)c1 + [H] | 4.900 |
| trifluoromethyl | NC(=O)c1cccc(C(F)(F)F)c1 | NC(=O)c1c[c]cc(C(F)(F)F)c1 + [H] | 4.922 |
| mercapto | NC(=O)c1cccc(S)c1 | NC(=O)c1c[c]cc(S)c1 + [H] | 4.884 |
| H | NC(=O)c1ccccc1 (carbamoylbenzene) | NC(=O)c1c[c]ccc1 + [H] | 4.894 |